Tautomers (computed, isolated molecules, 298.15 K, ±1.5 to 4 kJ/mol):

tautomer A: tautomer B | ΔH (A to B) (kJ/mol) | ΔG (A to B) (kJ/mol) | B at equilibrium (%)
Cc1nc(C(C)(C)C)co1: C=C1NC(C(C)(C)C)=CO1 | 110 | 111 | <1
COCCC(=O)N=[N+]=[N-]: COCC=C(O)N=[N+]=[N-] | 71 | 71 | <1
N#CCC(=O)CC(=O)O: N#CC=C(O)CC(=O)O | 12 | 15 | <1
N#CCC(=O)CC(=O)O: N#CCC(=O)C=C(O)O | 17 | 22 | <1
N#CCC(=O)CC(=O)O: N#CCC(O)=CC(=O)O | -3 | 1 | 39
N#CCC(=O)CC(=O)O: N#CC=C(O)C=C(O)O | 74 | 77 | <1
CC(C)C1CC(C(C)(C)C)C(=O)O1: CC(C)C1CC(C(C)(C)C)=C(O)O1 | 105 | 103 | <1
CNC(OC)OC(Cl)Nc1nonc1NO: CNC(OC)OC(Cl)NC1=C(N=O)NON1 | 197 | 197 | <1
CNC(OC)OC(Cl)Nc1nonc1NO: CNC(OC)OC(Cl)N=c1[nH]o[nH]c1=NO | 117 | 116 | <1
CNC(OC)OC(Cl)Nc1nonc1NO: CNC(OC)OC(Cl)Nc1no[nH]c1=NO | 51 | 49 | <1
CNC(OC)OC(Cl)Nc1nonc1NO: CNC(OC)OC(Cl)N=c1[nH]onc1NO | 71 | 70 | <1
CC(=O)C1CCN(CN)C1: CC(O)=C1CCN(CN)C1 | 39 | 39 | <1
CC(=O)C1CCN(CN)C1: C=C(O)C1CCN(CN)C1 | 37 | 42 | <1
CC(C)(C)c1nc(O)c[nH]1: CC(C)(C)C1=NCC(O)=N1 | 17 | 18 | <1
CC(C)(C)c1nc(O)c[nH]1: CC(C)(C)C1=NC(=O)CN1 | -6 | -7 | 94
CC(C)(C)c1nc(O)c[nH]1: CC(C)(C)C1=NCC(=O)N1 | -29 | -30 | >99
CC(C)(C)c1nc(O)c[nH]1: CC(C)(C)c1ncc(O)[nH]1 | 20 | 18 | <1
O=CC(C(=O)CO)C(=O)c1nnnn1C#CC1CSCS1: O=CC(=O)C(=CO)C(=O)C1NN=NN1C#CC1CSCS1 | 77 | 79 | <1
O=CC(C(=O)CO)C(=O)c1nnnn1C#CC1CSCS1: O=CC(=O)C(=CO)C(=O)C1=NNNN1C#CC1CSCS1 | 148 | 147 | <1
O=CC(C(=O)CO)C(=O)c1nnnn1C#CC1CSCS1: O=CC(=O)C(=CO)C(O)=C1N=NNN1C#CC1CSCS1 | 137 | 137 | <1
O=CC(C(=O)CO)C(=O)c1nnnn1C#CC1CSCS1: O=CC(C(O)=CO)=C(O)c1nnnn1C#CC1CSCS1 | 8 | 13 | <1
Nc1cc(-c2ccccc2)n[nH]1: Nc1cc(-c2ccccc2)[nH]n1 | -8 | -7 | 94
Nc1cc(-c2ccccc2)n[nH]1: N=C1CC(c2ccccc2)=NN1 | 46 | 46 | <1
Nc1cc(-c2ccccc2)n[nH]1: N=c1cc(-c2ccccc2)[nH][nH]1 | 77 | 80 | <1
Nc1cc(-c2ccccc2)n[nH]1: NC1=NN=C(c2ccccc2)C1 | 46 | 47 | <1
CSCC=CC(C)=O: C=C(O)C=CCSC | 50 | 52 | <1
COCC(=O)c1cccc(C(N)=O)c1: COCC(=O)c1cccc(C(=N)O)c1 | 49 | 51 | <1
COCC(=O)c1cccc(C(N)=O)c1: COC=C(O)c1cccc(C(N)=O)c1 | 26 | 25 | <1
COCC(=O)c1cccc(C(N)=O)c1: COC=C(O)c1cccc(C(=N)O)c1 | 74 | 74 | <1
COc1ccc(C(=N)CNC(C)=O)cc1: COc1ccc(C(=N)CN=C(C)O)cc1 | 48 | 55 | <1
COc1ccc(C(=N)CNC(C)=O)cc1: COc1ccc(C(N)=CNC(C)=O)cc1 | 10 | 10 | 2
COc1ccc(C(=N)CNC(C)=O)cc1: C=C(O)NC=C(N)c1ccc(OC)cc1 | 109 | 112 | <1
COc1ccc(C(=N)CNC(C)=O)cc1: COc1ccc(C(N)=CN=C(C)O)cc1 | 43 | 45 | <1